Geometry and vibrations of COc1cc2ccncc2cc1C(C)C, C13H15NO, calculated (gas phase, Å, at the energy minimum):

Harmonic vibrations (cm^-1): 67, 76, 84, 142, 164, 198, 207, 243, 252, 286, 302, 316, 352, 361, 411, 461, 471, 478, 520, 584, 596, 640, 669, 742, 754, 782, 817, 838, 866, 902, 911, 935, 938, 953, 978, 988, 1048, 1061, 1100, 1125, 1150, 1180, 1183, 1196, 1226, 1230, 1258, 1280, 1297, 1340, 1362, 1374, 1382, 1400, 1419, 1437, 1453, 1472, 1494, 1497, 1506, 1510, 1514, 1516, 1520, 1539, 1618, 1636, 1679, 3025, 3031, 3034, 3054, 3095, 3103, 3109, 3117, 3129, 3143, 3160, 3176, 3189, 3194, 3211
Zero-point energy: 158.8 kcal/mol
Entropy at 298.15 K (vibrations below 60 cm^-1 counted as 60): 476.5 J/(mol K)
Rotational constants (GHz): 0.984, 0.438, 0.318

30
COc1cc2ccncc2cc1C(C)C C13H15NO
C -2.8280 -0.7489 0.8806
H -0.6669 3.2869 -1.5821
C -1.5231 2.6131 -1.6374
H 0.6370 1.5648 -2.2051
C 1.7095 -0.8761 -0.0829
H -2.5788 -1.8011 0.7357
C -1.6593 -0.0231 1.5528
H -1.1872 -1.7036 2.8454
H -2.2501 -0.5050 3.5638
H -1.5214 2.1013 -2.6009
H 2.8879 0.6127 -2.9027
C 1.7138 0.0063 -1.1814
O -1.5072 1.6848 -0.5692
C 2.8311 -0.0431 -2.0444
C 3.8427 -0.9310 -1.7836
C -1.3805 -0.6327 2.9202
C 2.8132 -1.7450 0.0776
H -1.9518 1.0189 1.6945
H -3.0601 -0.3126 -0.0886
C -0.4267 0.8691 -0.4767
C 0.6214 0.8882 -1.3643
H -3.7195 -0.6929 1.5058
H 2.8212 -2.4311 0.9185
C 0.6122 -0.8675 0.8138
H -0.5247 -0.1633 3.4043
H -2.4411 3.1798 -1.5267
H 0.6339 -1.5497 1.6530
C -0.4536 -0.0258 0.6421
N 3.8499 -1.7889 -0.7298
H 4.7064 -0.9846 -2.4324